Computed conformers of C=C/C=C(/C(=O)C#N)c1ccc(C(F)(F)F)cc1 (isolated molecules, atoms numbered as in the SMILES, hydrogens last, ±0.1 kcal/mol)

conformer: shape, ΔE (kcal/mol)
1: C1-C2-C3-C4 -180°; C3-C4-C5-O6 -180°; C3-C4-C9-C10 -90°; C11-C12-C13-F14 -31°, 0.00
2: C1-C2-C3-C4 180°; C3-C4-C5-O6 0°; C3-C4-C9-C10 -90°; C11-C12-C13-F14 -30°, 1.68
3: C1-C2-C3-C4 -31°; C3-C4-C5-O6 -178°; C3-C4-C9-C10 -61°; C11-C12-C13-F14 -34°, 3.37
4: C1-C2-C3-C4 30°; C3-C4-C5-O6 178°; C3-C4-C9-C10 60°; C11-C12-C13-F14 116°, 3.41
5: C1-C2-C3-C4 -29°; C3-C4-C5-O6 -8°; C3-C4-C9-C10 -65°; C11-C12-C13-F14 -156°, 5.20